Geometry and vibrations (calculated, gas phase, Å, at the energy minimum)

C#CCC(=O)/C=C(\O)C(C)=O, C8H8O3:

19
C#CCC(=O)/C=C(\O)C(C)=O
H 3.57 -2.93 -0.78
H 2.81 1.19 -1.26
H -2.98 1.17 2.16
C 3.19 -1.98 -1.05
C 2.21 0.41 -1.72
C 0.31 0.06 -0.03
O -1.82 1.07 -0.25
C 0.78 0.64 -1.27
C -2.87 0.09 2.07
H -3.12 -0.40 3.01
O 0.06 1.36 -1.97
H 2.24 0.56 -2.80
C -0.95 0.31 0.40
H 0.95 -0.58 0.56
O -0.75 -0.96 2.37
C -1.47 -0.26 1.70
H -1.35 1.38 -1.07
H -3.56 -0.23 1.28
C 2.75 -0.90 -1.36

Harmonic vibrations (cm^-1): 20, 44, 82, 130, 137, 150, 173, 293, 304, 313, 363, 437, 499, 507, 552, 600, 654, 658, 669, 690, 836, 847, 919, 928, 950, 986, 998, 1047, 1114, 1185, 1234, 1279, 1316, 1401, 1413, 1442, 1456, 1470, 1476, 1648, 1688, 1772, 2184, 3043, 3056, 3114, 3127, 3176, 3244, 3249, 3462
Zero-point energy: 3.864 eV
Entropy at 298.15 K (vibrations below 60 cm^-1 counted as 60): 445.1 J/(mol K)
Rotational constants (GHz): 1.875, 0.648, 0.493

O=S(=O)(Nc1coc2ccc3ccccc3c12)[C@H]1CCCCO1, C17H17NO4S:

40
O=S(=O)(Nc1coc2ccc3ccccc3c12)[C@H]1CCCCO1
C -3.82 -0.77 -0.73
O 0.03 2.51 -2.95
C 1.15 1.75 -2.79
C 2.91 -0.16 2.07
C 0.83 0.59 3.24
H -4.29 1.62 -1.82
C 0.86 0.57 -2.19
C -1.15 -1.58 -0.79
H 3.31 0.85 1.97
C -1.00 1.77 -2.45
H -1.83 -3.34 0.20
C -1.50 -0.33 -1.35
H -0.30 -0.77 2.00
H -4.21 -2.62 0.26
C -3.46 -1.98 -0.19
H -0.77 0.93 1.81
H 3.75 -0.86 2.08
C 0.08 0.26 1.97
H -0.12 -1.90 -0.80
H 0.18 0.44 4.10
O 0.91 0.42 0.83
O 3.39 1.11 -0.71
H 1.79 -1.32 3.50
C 2.08 -0.28 3.35
H 2.68 0.01 4.21
H -2.62 3.16 -2.84
C -2.86 0.09 -1.32
C -2.11 -2.39 -0.22
O 3.79 -1.35 -0.76
N 1.82 -0.41 -1.85
C -2.34 2.20 -2.43
H 1.66 -1.37 -2.12
H 1.12 1.65 3.22
H 2.08 2.18 -3.10
C -3.25 1.35 -1.87
H -4.85 -0.44 -0.71
C -0.56 0.56 -1.95
C 2.02 -0.44 0.88
S 2.92 -0.23 -0.66
H 1.69 -1.49 0.88

Harmonic vibrations (cm^-1): 27, 32, 44, 73, 94, 106, 122, 133, 192, 212, 235, 246, 268, 275, 291, 310, 336, 368, 378, 408, 432, 436, 448, 488, 510, 515, 534, 540, 561, 566, 606, 619, 646, 695, 702, 750, 756, 778, 798, 806, 817, 822, 843, 858, 872, 875, 898, 917, 927, 952, 959, 971, 995, 1009, 1028, 1049, 1052, 1071, 1084, 1139, 1142, 1144, 1157, 1159, 1173, 1191, 1208, 1228, 1238, 1253, 1260, 1278, 1292, 1312, 1320, 1323, 1353, 1372, 1375, 1383, 1388, 1390, 1412, 1418, 1438, 1460, 1482, 1483, 1491, 1494, 1499, 1510, 1570, 1613, 1632, 1646, 1674, 2979, 2992, 3027, 3044, 3058, 3091, 3097, 3116, 3117, 3174, 3184, 3185, 3200, 3208, 3217, 3294, 3611
Zero-point energy: 8.668 eV
Entropy at 298.15 K (vibrations below 60 cm^-1 counted as 60): 582.0 J/(mol K)
Rotational constants (GHz): 0.358, 0.216, 0.170

O=C1C[C@H](c2ccccc2)CN1Cl, C10H10ClNO:

23
O=C1C[C@H](c2ccccc2)CN1Cl
C 0.50 0.10 1.44
C -2.85 0.20 -1.21
C 1.52 -0.12 2.35
N -2.16 1.31 -1.67
C 1.83 -0.90 -0.29
C -0.82 1.42 -1.10
H -1.92 -1.72 -0.88
H -0.14 -0.45 -1.86
H 3.77 -1.59 0.30
Cl -3.01 2.71 -2.05
O -4.04 0.02 -1.31
H -0.42 0.58 1.77
C 2.85 -1.12 0.62
H 1.95 -1.20 -1.32
C -1.82 -0.69 -0.55
H 3.50 -0.90 2.66
H 1.39 0.19 3.38
C -0.46 -0.06 -0.90
H -0.84 1.97 -0.16
H -0.15 1.92 -1.80
H -2.01 -0.66 0.52
C 2.70 -0.73 1.95
C 0.64 -0.29 0.10

Harmonic vibrations (cm^-1): 38, 58, 81, 152, 173, 216, 247, 280, 291, 411, 422, 515, 530, 591, 596, 627, 645, 712, 734, 772, 836, 859, 916, 931, 948, 975, 989, 1008, 1019, 1051, 1060, 1105, 1108, 1174, 1178, 1186, 1202, 1222, 1234, 1245, 1273, 1321, 1345, 1352, 1377, 1405, 1471, 1491, 1531, 1537, 1634, 1655, 1806, 3029, 3060, 3068, 3120, 3140, 3169, 3173, 3189, 3198, 3210
Zero-point energy: 4.953 eV
Entropy at 298.15 K (vibrations below 60 cm^-1 counted as 60): 441.2 J/(mol K)
Rotational constants (GHz): 1.888, 0.329, 0.316

C=Cc1cccc(S(=O)(=O)NCN)c1, C9H12N2O2S:

26
C=Cc1cccc(S(=O)(=O)NCN)c1
C -0.89 -0.48 0.29
N 0.92 2.16 -1.21
H -0.18 -2.13 3.15
H 0.50 0.63 -2.53
H 0.55 0.13 3.82
H 1.61 2.55 -0.59
C 1.38 1.01 -2.01
H -2.15 -4.30 -0.43
H 3.24 1.65 -2.54
C -1.24 -2.91 0.85
H -1.05 -3.66 1.61
C 0.16 -0.03 2.83
C 0.05 1.02 1.94
H 1.77 0.22 -1.37
N 2.38 1.36 -2.98
H 2.06 2.11 -3.57
C -1.85 -3.28 -0.28
O -1.48 1.74 -1.50
C -0.47 0.78 0.67
H 0.35 2.03 2.22
O -0.66 3.33 0.24
C -0.26 -1.31 2.45
S -0.55 2.11 -0.49
H -2.08 -2.58 -1.07
C -0.79 -1.55 1.19
H -1.31 -0.61 -0.70

Harmonic vibrations (cm^-1): 17, 34, 35, 63, 125, 138, 182, 208, 242, 282, 316, 342, 365, 401, 421, 451, 476, 488, 560, 577, 586, 628, 675, 707, 722, 806, 818, 865, 895, 924, 936, 940, 961, 1000, 1012, 1016, 1046, 1063, 1110, 1120, 1151, 1187, 1199, 1222, 1240, 1300, 1338, 1343, 1385, 1403, 1411, 1454, 1460, 1469, 1511, 1518, 1620, 1644, 1673, 1683, 3048, 3133, 3154, 3162, 3180, 3199, 3209, 3213, 3249, 3520, 3556, 3609
Zero-point energy: 5.641 eV
Entropy at 298.15 K (vibrations below 60 cm^-1 counted as 60): 493.9 J/(mol K)
Rotational constants (GHz): 0.862, 0.422, 0.362

ClC1=C[C@H](c2ccc(Cl)cc2)C1, C10H8Cl2:

20
ClC1=C[C@H](c2ccc(Cl)cc2)C1
H 2.77 0.18 -1.27
C 1.62 -0.57 1.62
H -1.86 2.66 -0.52
H 1.19 -1.92 -0.10
C -1.24 -1.15 -0.61
H 0.94 0.06 2.19
C -2.70 0.73 -0.91
H 0.37 1.75 0.06
C 1.15 -0.86 0.15
C -0.19 -0.30 -0.24
C -1.68 1.60 -0.54
H -1.07 -2.21 -0.63
C 2.77 0.14 0.96
C -0.43 1.08 -0.21
C -2.49 -0.64 -0.94
Cl 4.12 0.93 1.65
Cl -4.25 1.37 -1.33
C 2.38 -0.08 -0.30
H -3.29 -1.30 -1.23
H 1.88 -1.46 2.20

Harmonic vibrations (cm^-1): 25, 50, 85, 187, 198, 258, 292, 332, 393, 400, 416, 450, 537, 554, 637, 662, 730, 773, 838, 843, 849, 904, 918, 962, 968, 984, 1011, 1035, 1097, 1119, 1121, 1152, 1182, 1196, 1204, 1225, 1274, 1296, 1320, 1362, 1441, 1480, 1531, 1619, 1636, 1648, 3067, 3070, 3129, 3178, 3179, 3211, 3213, 3228
Zero-point energy: 4.059 eV
Entropy at 298.15 K (vibrations below 60 cm^-1 counted as 60): 431.3 J/(mol K)
Rotational constants (GHz): 2.465, 0.262, 0.246

CC(=O)ON1CC[C@H](C)CC1=O, C8H13NO3:

25
CC(=O)ON1CC[C@H](C)CC1=O
H 0.66 0.43 2.39
H -1.91 0.13 0.78
C 0.52 1.21 0.39
C 1.64 0.61 -3.81
H -1.25 -2.23 0.59
H 1.04 1.03 -4.61
O 0.51 -2.00 -1.22
C 0.33 -1.20 -0.33
H -0.21 1.74 -0.23
H 0.14 -1.95 1.63
H -0.54 1.70 2.17
C 0.82 0.52 -2.57
O 1.66 0.32 -1.49
N 0.98 0.02 -0.31
H 2.53 1.21 -3.65
H -2.40 0.27 3.21
C -1.89 -0.60 2.79
C -1.18 -0.25 1.50
H 1.38 1.85 0.54
C -0.11 0.81 1.71
H -2.63 -1.38 2.63
C -0.51 -1.48 0.89
H -1.18 -0.97 3.54
H 1.95 -0.40 -4.08
O -0.36 0.61 -2.47

Harmonic vibrations (cm^-1): 56, 71, 91, 111, 130, 152, 235, 247, 274, 303, 352, 371, 402, 441, 470, 530, 593, 601, 650, 688, 772, 829, 878, 888, 941, 970, 986, 1018, 1041, 1066, 1074, 1124, 1139, 1178, 1192, 1222, 1230, 1267, 1292, 1308, 1339, 1347, 1387, 1406, 1410, 1418, 1447, 1471, 1481, 1485, 1492, 1506, 1507, 1532, 1760, 1841, 3018, 3030, 3033, 3040, 3041, 3069, 3090, 3102, 3104, 3115, 3117, 3148, 3184
Zero-point energy: 5.710 eV
Entropy at 298.15 K (vibrations below 60 cm^-1 counted as 60): 453.5 J/(mol K)
Rotational constants (GHz): 2.076, 0.594, 0.538